Calculated enthalpies of isomers (gas phase, 298.15 K, ±0.009 eV)

**C6H13N3O**

| isomer | ΔH relative to the lowest isomer listed (eV) |
| --- | --- |
| CN(C)CC(=O)/N=C/CN | 0.000 |
| CN(C)CC(=O)/N=C\CN | 0.035 |

**C8H10F3NO2**

| isomer | ΔH relative to the lowest isomer listed (eV) |
| --- | --- |
| NC(=O)[C@@H]1CC[C@H](C(=O)C(F)(F)F)C1 | 0.000 |
| NC(=O)[C@@H]1CC[C@@H](C(=O)C(F)(F)F)C1 | 0.005 |

**C6H11F3N2O**

| isomer | ΔH relative to the lowest isomer listed (eV) |
| --- | --- |
| C/N=C(\CN(C)C)OC(F)(F)F | 0.000 |
| C/N=C(/CN(C)C)OC(F)(F)F | 0.037 |

**C8H15OP**

| isomer | ΔH relative to the lowest isomer listed (eV) |
| --- | --- |
| CP(C)[C@@H]1CC[C@@H](C=O)C1 | 0.000 |
| CP(C)[C@@H]1CC[C@H](C=O)C1 | 0.016 |